# Computed bonds broken and formed (gas phase, 298.15 K, bond dissociation enthalpies in kJ/mol, ±2 kJ/mol)

O=CCC=NCCl + chloromethane (CCl) -> CN=CCC=O + dichloromethane (ClCCl): ΔH 11.6 kJ/mol
  broken: N-C in O=CCC=NCCl 306.0, C-Cl in chloromethane (CCl) 349.7
  formed: N-C in CN=CCC=O 314.3, C-Cl in dichloromethane (ClCCl) 329.8